Computed tautomers (isolated molecules, 298.15 K, ±0.011 to 0.03 eV)

{"tautomer_a": "N=C1C=NC(=CO)N=C1", "tautomer_b": "Nc1cnc(C=O)nc1", "delta_h_a_to_b_ev": -0.778, "delta_g_a_to_b_ev": -0.808}
{"tautomer_a": "N=C1C=NC(C=O)N=C1", "tautomer_b": "Nc1cnc(C=O)nc1", "delta_h_a_to_b_ev": -1.303, "delta_g_a_to_b_ev": -1.296}
{"tautomer_a": "N#CCC=S", "tautomer_b": "N#CC=CS", "delta_h_a_to_b_ev": -0.282, "delta_g_a_to_b_ev": -0.262}
{"tautomer_a": "CCC(N)N=C(O)c1ccccc1", "tautomer_b": "CCC(N)NC(=O)c1ccccc1", "delta_h_a_to_b_ev": -0.420, "delta_g_a_to_b_ev": -0.462}
{"tautomer_a": "N#CC1C=CC(C(F)(F)F)=CC1=O", "tautomer_b": "N#Cc1ccc(C(F)(F)F)cc1O", "delta_h_a_to_b_ev": -1.177, "delta_g_a_to_b_ev": -1.153}
{"tautomer_a": "C=C(O)NCC(=O)CC(O)N(C)C", "tautomer_b": "CC(=O)NCC(=O)CC(O)N(C)C", "delta_h_a_to_b_ev": -1.148, "delta_g_a_to_b_ev": -1.195}
{"tautomer_a": "CC(O)=NCC(O)=CC(O)N(C)C", "tautomer_b": "CC(=O)NCC(=O)CC(O)N(C)C", "delta_h_a_to_b_ev": -0.834, "delta_g_a_to_b_ev": -0.932}
{"tautomer_a": "CC(=O)NC=C(O)CC(O)N(C)C", "tautomer_b": "CC(=O)NCC(=O)CC(O)N(C)C", "delta_h_a_to_b_ev": -0.226, "delta_g_a_to_b_ev": -0.273}
{"tautomer_a": "CC(O)=NC=C(O)CC(O)N(C)C", "tautomer_b": "CC(=O)NCC(=O)CC(O)N(C)C", "delta_h_a_to_b_ev": -0.740, "delta_g_a_to_b_ev": -0.776}
{"tautomer_a": "C=C(O)C1=COC(=O)C1", "tautomer_b": "CC(=O)c1coc(O)c1", "delta_h_a_to_b_ev": 0.013, "delta_g_a_to_b_ev": -0.035}
{"tautomer_a": "C=C(O)c1coc(O)c1", "tautomer_b": "CC(=O)c1coc(O)c1", "delta_h_a_to_b_ev": -0.507, "delta_g_a_to_b_ev": -0.537}
{"tautomer_a": "CC(=O)C1=COC(=O)C1", "tautomer_b": "CC(=O)c1coc(O)c1", "delta_h_a_to_b_ev": 0.492, "delta_g_a_to_b_ev": 0.481}
{"tautomer_a": "NCC(CO)N=C(O)c1ccccc1", "tautomer_b": "NCC(CO)NC(=O)c1ccccc1", "delta_h_a_to_b_ev": -0.536, "delta_g_a_to_b_ev": -0.534}
{"tautomer_a": "OC(=NCBr)c1cccc(-c2ccccc2)c1", "tautomer_b": "O=C(NCBr)c1cccc(-c2ccccc2)c1", "delta_h_a_to_b_ev": -0.513, "delta_g_a_to_b_ev": -0.518}